Geometry, computed (gas phase, Å, at the energy minimum)

CC(=O)O[C@H](O)/C=C/c1ccc(C#N)cc1, C12H11NO3:

27
CC(=O)O[C@H](O)/C=C/c1ccc(C#N)cc1
C 1.291 4.962 -1.047
C 0.147 4.229 -0.422
O -0.823 4.744 0.082
O 0.322 2.897 -0.479
C -0.781 2.132 0.072
O -0.906 2.333 1.431
C -0.473 0.707 -0.236
C -0.512 -0.261 0.682
C -0.244 -1.682 0.436
C -0.532 -2.602 1.448
C -0.316 -3.960 1.267
C 0.204 -4.419 0.058
C 0.432 -5.820 -0.143
N 0.616 -6.951 -0.308
C 0.509 -3.510 -0.960
C 0.288 -2.159 -0.768
H 1.124 6.030 -0.968
H 1.383 4.670 -2.091
H 2.216 4.686 -0.545
H -1.674 2.471 -0.459
H -1.239 3.231 1.538
H -0.234 0.510 -1.273
H -0.777 0.009 1.696
H -0.936 -2.246 2.386
H -0.548 -4.664 2.053
H 0.922 -3.872 -1.890
H 0.543 -1.468 -1.559

Rotational constants (GHz): 2.123, 0.162, 0.153

CC(=O)O[C@H](O)/C=C\c1ccc(C#N)cc1, C12H11NO3:

27
CC(=O)O[C@H](O)/C=C\c1ccc(C#N)cc1
C -2.020 -1.948 3.912
C -0.933 -1.333 3.089
O 0.211 -1.723 3.035
O -1.376 -0.269 2.400
C -0.391 0.328 1.527
O 0.647 0.890 2.259
C -1.121 1.393 0.780
C -0.955 1.684 -0.514
C 0.007 1.068 -1.441
C -0.377 0.841 -2.767
C 0.495 0.260 -3.672
C 1.784 -0.088 -3.262
C 2.696 -0.680 -4.197
N 3.431 -1.157 -4.954
C 2.191 0.156 -1.950
C 1.308 0.734 -1.049
H -1.617 -2.774 4.486
H -2.815 -2.298 3.257
H -2.444 -1.197 4.575
H -0.027 -0.466 0.874
H 1.114 0.150 2.666
H -1.856 1.935 1.359
H -1.600 2.440 -0.946
H -1.374 1.115 -3.085
H 0.191 0.077 -4.692
H 3.196 -0.096 -1.646
H 1.636 0.956 -0.043

Rotational constants (GHz): 1.092, 0.228, 0.209

CCCCCF, C5H11F:

17
CCCCCF
C -0.781 -1.672 -1.760
C -0.691 -0.273 -1.169
C 0.141 -0.230 0.104
C 0.225 1.165 0.704
C 1.054 1.219 1.962
F 0.464 0.440 2.953
H 0.210 -2.057 -2.000
H -1.374 -1.682 -2.673
H -1.241 -2.363 -1.054
H -0.260 0.411 -1.904
H -1.695 0.101 -0.953
H 1.152 -0.592 -0.111
H -0.283 -0.914 0.842
H -0.777 1.537 0.929
H 0.667 1.857 -0.018
H 2.056 0.820 1.795
H 1.132 2.233 2.353

Rotational constants (GHz): 9.274, 1.362, 1.268